## Computed conformers (isolated molecules, atoms numbered as in the SMILES, hydrogens last, machine-learned potential, ±0.004 eV)

### CC(C)c1ccc(CC(=O)O)cc1

conformer	shape	relative energy (eV)
1	C1-C2-C4-C5 -119°; C6-C7-C8-C9 -73°; C7-C8-C9-O10 91°; C8-C9-O11-H25 177°	0.000
2	C1-C2-C4-C5 60°; C6-C7-C8-C9 69°; C7-C8-C9-O10 -8°; C8-C9-O11-H25 179°	0.015
3	C1-C2-C4-C5 -59°; C6-C7-C8-C9 90°; C7-C8-C9-O10 166°; C8-C9-O11-H25 4°	0.120

### CC(C)c1ccc(CO)cc1

conformer	shape	relative energy (eV)
1	C1-C2-C4-C5 -59°; C6-C7-C8-O9 54°; C7-C8-O9-H23 52°	0.000
2	C1-C2-C4-C5 118°; C6-C7-C8-O9 29°; C7-C8-O9-H23 -173°	0.050

### CCc1ccc(OC(F)(F)F)cc1

conformer	shape	relative energy (eV)
1	C1-C2-C3-C4 89°; C5-C6-O7-C8 0°; C6-O7-C8-F9 60°	0.000
2	C1-C2-C3-C4 14°; C5-C6-O7-C8 -1°; C6-O7-C8-F9 -180°	0.033